Isomers of C8H10F2S (computed, isolated molecules, 298.15 K, ±0.9 kJ/mol):

isomer: ΔH relative to the lowest isomer listed (kJ/mol)
C=CC(C=C)S/C=C/C(F)F: 0.0
C=CC(C=C)S/C=C\C(F)F: 2.8